# Bond strengths (computed, gas phase, 298.15 K, some bonds left out, from a machine-learned potential, ±1.8 kJ/mol)

## N#CCCCN=O

{"bond": "C-C", "radicals_formed": "[C]#N + [CH2]CCN=O", "bond_dissociation_enthalpy_kj_per_mol": 504}
{"bond": "C-C", "radicals_formed": "[CH2]C#N + [CH2]CN=O", "bond_dissociation_enthalpy_kj_per_mol": 340}
{"bond": "C-C", "radicals_formed": "[CH2]CC#N + [CH2]N=O", "bond_dissociation_enthalpy_kj_per_mol": 253}
{"bond": "C-N", "radicals_formed": "[CH2]CCC#N + [N]=O", "bond_dissociation_enthalpy_kj_per_mol": 165}
{"bond": "C-H", "radicals_formed": "N#C[CH]CCN=O + hydrogen atom ([H])", "bond_dissociation_enthalpy_kj_per_mol": 389}
{"bond": "C-H", "radicals_formed": "N#CC[CH]CN=O + hydrogen atom ([H])", "bond_dissociation_enthalpy_kj_per_mol": 413}
{"bond": "C-H", "radicals_formed": "N#CCC[CH]N=O + hydrogen atom ([H])", "bond_dissociation_enthalpy_kj_per_mol": 294}

## N#CCCN=O

{"bond": "C-C", "radicals_formed": "[C]#N + [CH2]CN=O", "bond_dissociation_enthalpy_kj_per_mol": 495}
{"bond": "C-C", "radicals_formed": "[CH2]C#N + [CH2]N=O", "bond_dissociation_enthalpy_kj_per_mol": 220}
{"bond": "C-N", "radicals_formed": "[CH2]CC#N + [N]=O", "bond_dissociation_enthalpy_kj_per_mol": 166}
{"bond": "C-H", "radicals_formed": "N#C[CH]CN=O + hydrogen atom ([H])", "bond_dissociation_enthalpy_kj_per_mol": 393}
{"bond": "C-H", "radicals_formed": "N#CC[CH]N=O + hydrogen atom ([H])", "bond_dissociation_enthalpy_kj_per_mol": 298}

## NC(=O)CCN=O

{"bond": "C-N", "radicals_formed": "amino radical ([NH2]) + O=[C]CCN=O", "bond_dissociation_enthalpy_kj_per_mol": 419}
{"bond": "C-C", "radicals_formed": "N[C]=O + [CH2]CN=O", "bond_dissociation_enthalpy_kj_per_mol": 365}
{"bond": "C-C", "radicals_formed": "[CH2]C(N)=O + [CH2]N=O", "bond_dissociation_enthalpy_kj_per_mol": 243}
{"bond": "C-N", "radicals_formed": "[CH2]CC(N)=O + [N]=O", "bond_dissociation_enthalpy_kj_per_mol": 172}
{"bond": "N-H", "radicals_formed": "[NH]C(=O)CCN=O + hydrogen atom ([H])", "bond_dissociation_enthalpy_kj_per_mol": 478}
{"bond": "C-H", "radicals_formed": "NC(=O)[CH]CN=O + hydrogen atom ([H])", "bond_dissociation_enthalpy_kj_per_mol": 403}
{"bond": "C-H", "radicals_formed": "NC(=O)C[CH]N=O + hydrogen atom ([H])", "bond_dissociation_enthalpy_kj_per_mol": 293}

## NCC(CC(F)F)N=O

{"bond": "C-C", "radicals_formed": "[CH2]N + O=N[CH]CC(F)F", "bond_dissociation_enthalpy_kj_per_mol": 222}
{"bond": "C-C", "radicals_formed": "NC[CH]N=O + [CH2]C(F)F", "bond_dissociation_enthalpy_kj_per_mol": 254}
{"bond": "C-C", "radicals_formed": "[CH2]C(CN)N=O + F[CH]F", "bond_dissociation_enthalpy_kj_per_mol": 390}
{"bond": "C-F", "radicals_formed": "NCC(C[CH]F)N=O + fluorine atom ([F])", "bond_dissociation_enthalpy_kj_per_mol": 506}
{"bond": "C-N", "radicals_formed": "NC[CH]CC(F)F + [N]=O", "bond_dissociation_enthalpy_kj_per_mol": 166}
{"bond": "N-H", "radicals_formed": "[NH]CC(CC(F)F)N=O + hydrogen atom ([H])", "bond_dissociation_enthalpy_kj_per_mol": 424}
{"bond": "C-H", "radicals_formed": "NC[C](CC(F)F)N=O + hydrogen atom ([H])", "bond_dissociation_enthalpy_kj_per_mol": 284}
{"bond": "C-H", "radicals_formed": "NCC([CH]C(F)F)N=O + hydrogen atom ([H])", "bond_dissociation_enthalpy_kj_per_mol": 422}
{"bond": "C-H", "radicals_formed": "NCC(C[C](F)F)N=O + hydrogen atom ([H])", "bond_dissociation_enthalpy_kj_per_mol": 424}